# Tautomers (calculated, isolated molecules, 298.15 K, machine-learned potential, ±0.018 eV)

tautomer A       tautomer B       ΔH (A to B) (eV)  ΔG (A to B) (eV)
CC(=O)CC1=NCCO1  C=C(O)C=C1NCCO1  0.797             0.862
CC(=O)CC1=NCCO1  CC(O)=CC1=NCCO1  -0.132            -0.072
CC(=O)CC1=NCCO1  CC(=O)C=C1NCCO1  -0.086            -0.044
CC(=O)CC1=NCCO1  C=C(O)CC1=NCCO1  0.385             0.431